# Enthalpies of homolysis (calculated, isolated molecules, 298.15 K, machine-learned potential, ±2 kJ/mol)

## COC(=O)c1ccc([N+](=O)[O-])cc1

bond: radicals formed | enthalpy of homolysis (kJ/mol)
C-N: COC(=O)c1cc[c]cc1 + O=[N+][O-] | 303.6
C-O: [CH3] + [O]C(=O)c1ccc([N+](=O)[O-])cc1 | 372.6
C-H: [CH2]OC(=O)c1ccc([N+](=O)[O-])cc1 + [H] | 416.5
C-O: C[O] + O=[C]c1ccc([N+](=O)[O-])cc1 | 425.4
C-C: CO[C]=O + O=[N+]([O-])c1cc[c]cc1 | 448.9
C-H: COC(=O)c1[c]cc([N+](=O)[O-])cc1 + [H] | 479.0
C-H: COC(=O)c1c[c]c([N+](=O)[O-])cc1 + [H] | 484.4

## COCc1ccc(-c2ccc(C)cc2)cc1

C-O: C[O] + [CH2]c1ccc(-c2ccc(C)cc2)cc1 | 301.6
C-H: CO[CH]c1ccc(-c2ccc(C)cc2)cc1 + [H] | 346.0
C-O: [CH3] + Cc1ccc(-c2ccc(C[O])cc2)cc1 | 350.1
C-H: [CH2]c1ccc(-c2ccc(COC)cc2)cc1 + [H] | 371.5
C-H: [CH2]OCc1ccc(-c2ccc(C)cc2)cc1 + [H] | 403.5
C-C: [CH2]OC + Cc1ccc(-c2cc[c]cc2)cc1 | 415.5
C-C: COCc1ccc(-c2cc[c]cc2)cc1 + [CH3] | 433.0
C-H: COCc1ccc(-c2[c]cc(C)cc2)cc1 + [H] | 470.0
C-H: COCc1c[c]c(-c2ccc(C)cc2)cc1 + [H] | 470.0
C-H: COCc1ccc(-c2c[c]c(C)cc2)cc1 + [H] | 470.3
C-H: COCc1[c]cc(-c2ccc(C)cc2)cc1 + [H] | 470.9
C-C: COCc1cc[c]cc1 + Cc1cc[c]cc1 | 496.1